# Deprotonation enthalpies, computed (isolated molecules, 298.15 K, machine-learned potential, ±2 kJ/mol)

## CC(=O)CC(O)[N+](=O)[O-]

{"ion_formed": "CC(=O)[CH-]C(O)[N+](=O)[O-]", "atom": "C", "deprotonation_enthalpy_kj_per_mol": 1415}
{"ion_formed": "CC(=O)C[C-](O)[N+](=O)[O-]", "atom": "C", "deprotonation_enthalpy_kj_per_mol": 1424}
{"ion_formed": "[CH2-]C(=O)CC(O)[N+](=O)[O-]", "atom": "C", "deprotonation_enthalpy_kj_per_mol": 1435}

## CC(=O)CC(O)c1ccc(C#N)cc1

{"ion_formed": "CC(=O)[CH-]C(O)c1ccc(C#N)cc1", "atom": "C", "deprotonation_enthalpy_kj_per_mol": 1444}
{"ion_formed": "[CH2-]C(=O)CC(O)c1ccc(C#N)cc1", "atom": "C", "deprotonation_enthalpy_kj_per_mol": 1447}
{"ion_formed": "CC(=O)CC([O-])c1ccc(C#N)cc1", "atom": "O", "deprotonation_enthalpy_kj_per_mol": 1465}

## CC(=O)CC(O)c1ccc(Cl)cc1

{"ion_formed": "CC(=O)[CH-]C(O)c1ccc(Cl)cc1", "atom": "C", "deprotonation_enthalpy_kj_per_mol": 1464}
{"ion_formed": "[CH2-]C(=O)CC(O)c1ccc(Cl)cc1", "atom": "C", "deprotonation_enthalpy_kj_per_mol": 1465}
{"ion_formed": "CC(=O)CC([O-])c1ccc(Cl)cc1", "atom": "O", "deprotonation_enthalpy_kj_per_mol": 1485}